Conformers (calculated, isolated molecules, atoms numbered as in the SMILES, hydrogens last, ±0.004 eV):

CO[C@@H]1CCC[C@@H]2C[C@@H](CN)[C@H](C)C[C@H]21:

conformer  shape                                                                                                                                                                                                      ΔE (eV)
1          C1-O2-C3-C4 -76°; C8-C9-C10-N11 -58°; C9-C10-N11-H32 -64°; O2 on C3 equatorial; C8 on C7 equatorial; C14 on C15 equatorial; C6 on C7 equatorial; C10 on C9 axial; C13 on C12 axial; C3 on C15 equatorial   0.000
2          C1-O2-C3-C4 -77°; C8-C9-C10-N11 -59°; C9-C10-N11-H32 -170°; O2 on C3 equatorial; C8 on C7 equatorial; C14 on C15 equatorial; C6 on C7 equatorial; C10 on C9 axial; C13 on C12 axial; C3 on C15 equatorial  0.019
3          C1-O2-C3-C4 -78°; C8-C9-C10-N11 64°; C9-C10-N11-H32 -171°; O2 on C3 equatorial; C8 on C7 equatorial; C14 on C15 equatorial; C6 on C7 equatorial; C10 on C9 axial; C13 on C12 axial; C3 on C15 equatorial   0.113
4          C1-O2-C3-C4 -79°; C8-C9-C10-N11 71°; C9-C10-N11-H32 -69°                                                                                                                                                   0.182
5          C1-O2-C3-C4 67°; C8-C9-C10-N11 67°; C9-C10-N11-H32 -76°; O2 on C3 equatorial; C8 on C7 equatorial; C14 on C15 equatorial; C6 on C7 equatorial; C10 on C9 axial; C13 on C12 axial; C3 on C15 equatorial     0.193

CO[C@@H]1CCC[C@@H]2C[C@H](CN)[C@@H](C)C[C@H]21:

conformer  shape                                                                                                                                                                                                                ΔE (eV)
1          C1-O2-C3-C4 -78°; C8-C9-C10-N11 -67°; C9-C10-N11-H32 171°; O2 on C3 equatorial; C8 on C7 equatorial; C14 on C15 equatorial; C6 on C7 equatorial; C10 on C9 equatorial; C13 on C12 equatorial; C3 on C15 equatorial   0.000
2          C1-O2-C3-C4 -75°; C8-C9-C10-N11 -68°; C9-C10-N11-H32 -174°; O2 on C3 equatorial; C8 on C7 equatorial; C14 on C15 equatorial; C6 on C7 equatorial; C10 on C9 equatorial; C13 on C12 equatorial; C3 on C15 equatorial  0.003
3          C1-O2-C3-C4 -78°; C8-C9-C10-N11 -67°; C9-C10-N11-H32 -60°; O2 on C3 equatorial; C8 on C7 equatorial; C14 on C15 equatorial; C6 on C7 equatorial; C10 on C9 equatorial; C13 on C12 equatorial; C3 on C15 equatorial   0.003
4          C1-O2-C3-C4 -75°; C8-C9-C10-N11 59°; C9-C10-N11-H32 -60°; O2 on C3 equatorial; C8 on C7 equatorial; C14 on C15 equatorial; C6 on C7 equatorial; C10 on C9 equatorial; C13 on C12 equatorial; C3 on C15 equatorial    0.011
5          C1-O2-C3-C4 -77°; C8-C9-C10-N11 58°; C9-C10-N11-H32 -178°; O2 on C3 equatorial; C8 on C7 equatorial; C14 on C15 equatorial; C6 on C7 equatorial; C10 on C9 equatorial; C13 on C12 equatorial; C3 on C15 equatorial   0.018

CO[C@@H]1CCC[C@@H]2CC[C@@H]3CC[C@H](Oc4cccc(N)c4)C[C@@H]3[C@@H]21:

conformer  shape                                                                                 ΔE (eV)
1          C1-O2-C3-C4 -161°; C12-C13-O14-C15 171°; C13-O14-C15-C16 -9°; C18-C19-N20-H49 -157°   0.000
2          C1-O2-C3-C4 -69°; C12-C13-O14-C15 172°; C13-O14-C15-C16 171°; C18-C19-N20-H49 25°     0.025
3          C1-O2-C3-C4 -161°; C12-C13-O14-C15 72°; C13-O14-C15-C16 10°; C18-C19-N20-H49 -157°    0.051
4          C1-O2-C3-C4 -161°; C12-C13-O14-C15 74°; C13-O14-C15-C16 -177°; C18-C19-N20-H49 -154°  0.123
5          C1-O2-C3-C4 -72°; C12-C13-O14-C15 165°; C13-O14-C15-C16 -7°; C18-C19-N20-H49 -28°     0.167

CO[C@@H]1CCC[C@@H]2CCC[C@@H]21:

conformer  shape                                                                          ΔE (eV)
1          C1-O2-C3-C4 -171°; O2 on C3 equatorial; C8 on C7 equatorial; C10 on C11 axial  0.000
2          C1-O2-C3-C4 -73°; O2 on C3 equatorial; C8 on C7 equatorial; C10 on C11 axial   0.017
3          C1-O2-C3-C4 -79°; O2 on C3 axial; C8 on C7 axial; C10 on C11 equatorial        0.046
4          C1-O2-C3-C4 -82°                                                               0.138
5          C1-O2-C3-C4 -66°                                                               0.155

CO[C@@H]1CCC[C@H]2CCC[C@H]21:

conformer  shape                                                                         ΔE (eV)
1          C1-O2-C3-C4 -78°; O2 on C3 equatorial; C8 on C7 axial; C10 on C11 equatorial  0.000
2          C1-O2-C3-C4 -70°; O2 on C3 axial; C8 on C7 equatorial; C10 on C11 axial       0.006
3          C1-O2-C3-C4 60°; O2 on C3 equatorial; C8 on C7 axial; C10 on C11 equatorial   0.084
4          C1-O2-C3-C4 -67°                                                              0.126
5          C1-O2-C3-C4 -147°                                                             0.178

CO[C@@H]1CCC[C@@H]2CCC[C@@H]2C1:

conformer  shape              ΔE (eV)
1          C1-O2-C3-C4 -156°  0.000
2          C1-O2-C3-C4 -73°   0.010
3          C1-O2-C3-C4 -71°   0.062
4          C1-O2-C3-C4 -168°  0.067
5          C1-O2-C3-C4 -68°   0.075